Reaction enthalpies from bond strengths (calculated, gas phase, 298.15 K, bond dissociation enthalpies in kJ/mol, ±2 kJ/mol)

CC(C)(C)CN=CCN + chlorine (ClCl) → NCCl + CC(C)(C)CN=CCl: ΔH -116.7 kJ/mol
  broken: C-C in CC(C)(C)CN=CCN 348.4, Cl-Cl in chlorine (ClCl) 242.0
  formed: C-Cl in NCCl 342.8, C-Cl in CC(C)(C)CN=CCl 364.3

CC(C)C=NCN + bromine (BrBr) → hydrogen bromide (Br) + CC(C=NCN)CBr: ΔH -46.0 kJ/mol
  broken: H-C in CC(C)C=NCN 426.6, Br-Br in bromine (BrBr) 192.5
  formed: H-Br in hydrogen bromide (Br) 364.7, C-Br in CC(C=NCN)CBr 300.4

CC(C)C=NCc1ccncc1 + ammonia (N) → CC(C)C=NN + Cc1ccncc1: ΔH 77.3 kJ/mol
  broken: N-C in CC(C)C=NCc1ccncc1 264.3, N-H in ammonia (N) 448.6
  formed: N-N in CC(C)C=NN 255.9, C-H in Cc1ccncc1 379.7

CC(C)CN=CCN + hydrogen sulfide (S) → NCC=NCS + propane (CCC): ΔH 28.3 kJ/mol
  broken: C-C in CC(C)CN=CCN 323.9, S-H in hydrogen sulfide (S) 380.5
  formed: C-S in NCC=NCS 264.3, C-H in propane (CCC) 411.8

CC=NCF + hydrogen chloride (Cl) → CC=NCl + fluoromethane (CF): ΔH 120.7 kJ/mol
  broken: N-C in CC=NCF 338.6, Cl-H in hydrogen chloride (Cl) 431.1
  formed: N-Cl in CC=NCl 226.3, C-H in fluoromethane (CF) 422.7

CC=NCN(C)C + chloromethane (CCl) → methane (C) + CN(C)CN=CCCl: ΔH -9.3 kJ/mol
  broken: H-C in CC=NCN(C)C 381.1, C-Cl in chloromethane (CCl) 349.7
  formed: H-C in methane (C) 438.0, C-Cl in CN(C)CN=CCCl 302.1